Electron affinities of radicals, calculated (gas phase, 298.15 K, from a machine-learned potential, ±1.8 kJ/mol):

radical: anion | electron affinity (kJ/mol)
[C]#CCCB(C)C: [C-]#CCCB(C)C | 308